**Calculated torsional profiles (gas phase, the rest relaxed at each angle, atoms numbered as in the SMILES, hydrogens last, ±0.1 kcal/mol)**

**CC#COC(C)=O**

C3-O4-C5-C6 angle (degrees): energy (kcal/mol)
-120: 6.7
-60: 6.5
0: 2.4
60: 6.5
120: 6.7
180: 0.0

**CC(=O)c1ccc(C(C)=O)[nH]1**

C1-C2-C4-C5 angle (degrees): energy (kcal/mol)
-120: 7.7
-60: 6.0
0: 0.0
60: 6.0
120: 7.7
180: 2.8